# Vibrations of CC[C@H]1CC[C@]23CN[C@@H]2O[C@H](C[C@@]2(F)COc4nnoc42)[C@@H]3O1, C15H20FN3O4 (computed, isolated molecules, harmonic)

Frequencies (harmonic, cm-1): 16, 35, 50, 64, 86, 96, 118, 155, 166, 172, 194, 204, 240, 245, 280, 299, 310, 332, 349, 359, 408, 433, 446, 452, 486, 496, 509, 532, 594, 616, 634, 648, 665, 685, 698, 716, 741, 756, 768, 774, 832, 841, 866, 876, 893, 921, 932, 947, 969, 980, 986, 997, 1001, 1016, 1040, 1052, 1064, 1074, 1087, 1097, 1121, 1128, 1139, 1151, 1164, 1175, 1179, 1208, 1211, 1219, 1233, 1239, 1249, 1286, 1296, 1301, 1306, 1318, 1321, 1331, 1348, 1356, 1364, 1370, 1375, 1380, 1392, 1399, 1414, 1416, 1427, 1433, 1469, 1477, 1480, 1488, 1488, 1503, 1505, 1508, 1516, 1521, 1678, 2903, 2980, 3025, 3036, 3037, 3045, 3045, 3050, 3058, 3078, 3082, 3088, 3088, 3110, 3116, 3121, 3131, 3133, 3159, 3518
Zero-point energy: 9.608 eV
Entropy at 298.15 K (vibrations below 60 cm^-1 counted as 60): 595.8 J/(mol K)
Rotational constants (GHz): 0.396, 0.186, 0.144